Calculated conformers (isolated molecules, atoms numbered as in the SMILES, hydrogens last, machine-learned potential, ±0.4 kJ/mol):

O[C@H]1C[C@H](O)[C@H](C(F)F)C1:

conformer: shape | relative energy (kJ/mol)
- 1: H11-O1-C2-C3 180°; C3-C4-O5-H16 68°; C4-C6-C7-F8 -179° | 0.00
- 2: H11-O1-C2-C3 63°; C3-C4-O5-H16 69°; C4-C6-C7-F8 180° | 3.14
- 3: H11-O1-C2-C3 178°; C3-C4-O5-H16 -159°; C4-C6-C7-F8 -62° | 4.92
- 4: H11-O1-C2-C3 65°; C3-C4-O5-H16 -157°; C4-C6-C7-F8 -61° | 7.51
- 5: H11-O1-C2-C3 -53°; C3-C4-O5-H16 -165°; C4-C6-C7-F8 59° | 10.53

O[C@H]1C[C@@H](O)[C@@H](C(F)F)C1:

- 1: H11-O1-C2-C3 -176°; C3-C4-O5-H16 32°; C4-C6-C7-F8 -66°; hydrogen bond O5-H···O1 2.00 Å | 0.00
- 2: H11-O1-C2-C3 174°; C3-C4-O5-H16 -167°; C4-C6-C7-F8 -174° | 10.31
- 3: H11-O1-C2-C3 -56°; C3-C4-O5-H16 -65°; C4-C6-C7-F8 80°; hydrogen bond O1-H···O5 2.12 Å | 11.25
- 4: H11-O1-C2-C3 -61°; C3-C4-O5-H16 49°; C4-C6-C7-F8 175° | 13.39

C#Cc1cccc(C(=O)NCS(C)(=O)=O)c1:

- 1: C6-C7-C8-O9 -27°; C7-C8-N10-C11 174°; C8-N10-C11-S12 -99°; N10-C11-S12-C13 69° | 0.00
- 2: C6-C7-C8-O9 22°; C7-C8-N10-C11 -174°; C8-N10-C11-S12 97°; N10-C11-S12-C13 -68° | 0.03
- 3: C6-C7-C8-O9 159°; C7-C8-N10-C11 -175°; C8-N10-C11-S12 96°; N10-C11-S12-C13 -70° | 0.24
- 4: C6-C7-C8-O9 153°; C7-C8-N10-C11 173°; C8-N10-C11-S12 -98°; N10-C11-S12-C13 68° | 0.49

Cc1cc(Br)cc(C#N)c1CN(C)C:

- 1: C7-C10-C11-N12 108°; C10-C11-N12-C13 170° | 0.00
- 2: C7-C10-C11-N12 -90°; C10-C11-N12-C13 64° | 14.77

COC/N=C/C=C/c1ccc(C(F)(F)F)cc1:

- 1: C1-O2-C3-N4 -83°; O2-C3-N4-C5 -9°; N4-C5-C6-C7 -180°; C6-C7-C8-C9 176°; C10-C11-C12-F13 34° | 0.00
- 2: C1-O2-C3-N4 179°; O2-C3-N4-C5 -1°; N4-C5-C6-C7 180°; C6-C7-C8-C9 -4°; C10-C11-C12-F13 166° | 0.05
- 3: C1-O2-C3-N4 180°; O2-C3-N4-C5 0°; N4-C5-C6-C7 -180°; C6-C7-C8-C9 -4°; C10-C11-C12-F13 127° | 0.35
- 4: C1-O2-C3-N4 68°; O2-C3-N4-C5 129°; N4-C5-C6-C7 180°; C6-C7-C8-C9 -3°; C10-C11-C12-F13 171° | 4.08
- 5: C1-O2-C3-N4 68°; O2-C3-N4-C5 132°; N4-C5-C6-C7 -178°; C6-C7-C8-C9 10°; C10-C11-C12-F13 47° | 4.25

COC/N=C/C=C\c1ccc(C(F)(F)F)cc1:

- 1: C1-O2-C3-N4 179°; O2-C3-N4-C5 -3°; N4-C5-C6-C7 -176°; C6-C7-C8-C9 -140°; C10-C11-C12-F13 161° | 0.00
- 2: C1-O2-C3-N4 179°; O2-C3-N4-C5 -2°; N4-C5-C6-C7 -174°; C6-C7-C8-C9 -142°; C10-C11-C12-F13 -62° | 0.01
- 3: C1-O2-C3-N4 180°; O2-C3-N4-C5 -2°; N4-C5-C6-C7 -176°; C6-C7-C8-C9 -141°; C10-C11-C12-F13 -6° | 0.07
- 4: C1-O2-C3-N4 -68°; O2-C3-N4-C5 -131°; N4-C5-C6-C7 -176°; C6-C7-C8-C9 -140°; C10-C11-C12-F13 -33° | 4.38
- 5: C1-O2-C3-N4 69°; O2-C3-N4-C5 129°; N4-C5-C6-C7 175°; C6-C7-C8-C9 -42°; C10-C11-C12-F13 -57° | 4.45